## Computed conformers of CCOB(OB(O)O)c1nc[nH]n1 (gas phase, atoms numbered as in the SMILES, hydrogens last, ±0.004 eV)

| conformer | shape | relative energy (eV) |
| --- | --- | --- |
| 1 | C1-C2-O3-B4 145°; C2-O3-B4-O5 -1°; O3-B4-O5-B6 179°; B4-O5-B6-O7 -3°; O5-B6-O7-H19 1°; hydrogen bond O7-H···N10 1.79 Å | 0.000 |
| 2 | C1-C2-O3-B4 145°; C2-O3-B4-O5 0°; O3-B4-O5-B6 180°; B4-O5-B6-O7 0°; O5-B6-O7-H19 1°; hydrogen bond O7-H···N13 1.82 Å | 0.076 |
| 3 | C1-C2-O3-B4 96°; C2-O3-B4-O5 178°; O3-B4-O5-B6 -169°; B4-O5-B6-O7 7°; O5-B6-O7-H19 -5°; hydrogen bond O7-H···N10 1.81 Å | 0.126 |
| 4 | C1-C2-O3-B4 -98°; C2-O3-B4-O5 -178°; O3-B4-O5-B6 173°; B4-O5-B6-O7 -16°; O5-B6-O7-H19 6°; hydrogen bond O7-H···N13 1.86 Å | 0.180 |
| 5 | C1-C2-O3-B4 -167°; C2-O3-B4-O5 178°; O3-B4-O5-B6 -25°; B4-O5-B6-O7 140°; O5-B6-O7-H19 176° | 0.494 |